Tautomers (calculated, isolated molecules, 298.15 K, machine-learned potential, ±0.02 eV)

tautomer A,tautomer B,ΔH (A to B) (eV),ΔG (A to B) (eV)
C=CNC(O)C=C,C=CC(O)N=CC,-0.136,-0.177
C=CCC(C=C)OC(=O)Cc1cccs1,C=CCC(C=C)OC(O)=Cc1cccs1,0.963,0.936
NC1CC(=O)N(F)C1,NC1C=C(O)N(F)C1,0.622,0.614
C=CCCC(O)=CC(=O)OC,C=CCC=C(O)CC(=O)OC,0.445,0.417
C=CCCC(O)=CC(=O)OC,C=CCCC(=O)C=C(O)OC,0.361,0.349
C=CCCC(O)=CC(=O)OC,C=CCCC(=O)CC(=O)OC,0.117,0.058
C=CCCC(O)=CC(=O)OC,C=CCC=C(O)C=C(O)OC,1.296,1.315